Relaxed molecules: computed positions (Å); atoms in the order of the SMILES, hydrogens last

{"atoms": ["C", "O", "P", "O", "O", "O", "C", "B", "O", "O", "H", "H", "H", "H", "H", "H", "H", "H"],
 "positions": [[-2.508, 1.839, -0.517], [-1.563, 0.816, -0.17], [-0.415, 0.494, -1.192], [-0.786, 0.191, -2.564], [0.523, 1.773, -1.051], [0.335, -0.676, -0.47], [0.816, -0.54, 0.891], [1.617, -1.855, 1.248], [2.174, -1.945, 2.482], [1.75, -2.862, 0.352], [-3.249, 1.852, 0.272], [-2.007, 2.804, -0.572], [-2.976, 1.605, -1.47], [0.936, 1.978, -1.895], [-0.035, -0.39, 1.557], [1.45, 0.345, 0.963], [2.64, -2.775, 2.607], [1.299, -2.655, -0.472]]}

SMILES: CO[P@@](=O)(O)OCB(O)O

---

{"atoms": ["C", "C", "C", "O", "C", "C", "O", "C", "C", "C", "F", "F", "F", "H", "H", "H", "H", "H", "H", "H", "H", "H", "H", "H"],
 "positions": [[1.818, -1.823, -1.949], [0.906, -1.074, -1.33], [1.099, 0.387, -1.077], [-0.069, 1.071, -1.491], [-0.037, 2.426, -1.095], [-0.377, -1.658, -0.822], [-0.569, -1.313, 0.553], [-1.451, -0.334, 0.805], [-1.514, 0.284, 1.986], [-0.577, -0.004, 3.104], [-0.853, 0.777, 4.158], [-0.634, -1.272, 3.532], [0.706, 0.227, 2.775], [2.721, -1.387, -2.354], [1.682, -2.889, -2.065], [1.977, 0.758, -1.615], [1.257, 0.555, -0.003], [-0.961, 2.885, -1.433], [0.036, 2.511, -0.007], [0.81, 2.948, -1.549], [-0.351, -2.745, -0.877], [-1.221, -1.288, -1.407], [-2.125, -0.071, -0.001], [-2.271, 1.03, 2.161]]}

SMILES: C=C(COC)CO/C=C\C(F)(F)F